# Acidities, calculated (isolated molecules, 298.15 K, ±0.5 kcal/mol)

## C#CCCC(C#CC)CN

ion formed          atom  deprotonation enthalpy (kcal/mol)
[C-]#CCCC(C#CC)CN   C     375.1
C#CCCC(C#CC)C[NH-]  N     388.4

## C#CCCC(CN)CCl

ion formed         atom  deprotonation enthalpy (kcal/mol)
[C-]#CCCC(CN)CCl   C     372.5
C#CCCC(C[NH-])CCl  N     384.7

## C#CCCC(CN)Oc1ccccc1

ion formed               atom  deprotonation enthalpy (kcal/mol)
[C-]#CCCC(CN)Oc1ccccc1   C     369.6
C#CCCC(C[NH-])Oc1ccccc1  N     383.1

## C#CCCC(CN)c1ccc(C#N)cc1

ion formed                   atom  deprotonation enthalpy (kcal/mol)
[C-]#CCCC(CN)c1ccc(C#N)cc1   C     368.6
C#CCCC(C[NH-])c1ccc(C#N)cc1  N     380.3